Bonds broken and formed (calculated, gas phase, 298.15 K, bond dissociation enthalpies in kcal/mol, from a machine-learned potential, ±0.5 kcal/mol)

O=C(O)N(F)CCO + Br → O=C(O)N(F)Br + CCO: ΔH 30.2 kcal/mol
  broken: N-C in O=C(O)N(F)CCO 82.7, Br-H in Br 87.2
  formed: N-Br in O=C(O)N(F)Br 37.8, C-H in CCO 101.9